Reaction enthalpies from bond strengths (computed, isolated molecules, 298.15 K, bond dissociation enthalpies in kcal/mol, machine-learned potential, ±0.5 kcal/mol):

CC(Cl)c1ccccc1 + N -> NC(Cl)c1ccccc1 + C: ΔH 3.0 kcal/mol
  broken: C-C in CC(Cl)c1ccccc1 77.2, N-H in N 107.2
  formed: C-N in NC(Cl)c1ccccc1 76.7, C-H in C 104.7

CC(Cl)c1ccncc1 + OO -> CC(Cl)c1ccncc1O + O: ΔH -67.4 kcal/mol
  broken: C-H in CC(Cl)c1ccncc1 113.4, O-O in OO 50.1
  formed: C-O in CC(Cl)c1ccncc1O 112.3, H-O in O 118.6

CC([SiH3])Cl + Br -> CC([SiH3])(Cl)Br + [H][H]: ΔH 14.3 kcal/mol
  broken: C-H in CC([SiH3])Cl 91.9, Br-H in Br 87.2
  formed: C-Br in CC([SiH3])(Cl)Br 60.7, H-H in [H][H] 104.1

CCC(Cl)B(O)O + S -> OB(O)C(S)Cl + CC: ΔH 6.8 kcal/mol
  broken: C-C in CCC(Cl)B(O)O 81.4, S-H in S 90.9
  formed: C-S in OB(O)C(S)Cl 64.5, C-H in CC 101.0

CCC(Cl)Br + OO -> OC(Cl)Br + CCO: ΔH -50.9 kcal/mol
  broken: C-C in CCC(Cl)Br 88.2, O-O in OO 50.1
  formed: C-O in OC(Cl)Br 95.3, C-O in CCO 93.9

CCC(Cl)C(C)(C)C + BrBr -> Br + CC(C)(C)C(Cl)CCBr: ΔH -11.5 kcal/mol
  broken: H-C in CCC(Cl)C(C)(C)C 101.7, Br-Br in BrBr 46.0
  formed: H-Br in Br 87.2, C-Br in CC(C)(C)C(Cl)CCBr 72.0

CCC(Cl)CCOC + O -> COCCC(Cl)C(C)O + [H][H]: ΔH 16.5 kcal/mol
  broken: C-H in CCC(Cl)CCOC 97.8, O-H in O 118.6
  formed: C-O in COCCC(Cl)C(C)O 95.8, H-H in [H][H] 104.1

CCC(Cl)SC + F -> CCC(Cl)SCF + [H][H]: ΔH 21.7 kcal/mol
  broken: C-H in CCC(Cl)SC 95.2, F-H in F 136.3
  formed: C-F in CCC(Cl)SCF 105.7, H-H in [H][H] 104.1

CCC(Cl)[Si](C)(C)C + N -> CN + CC(Cl)[Si](C)(C)C: ΔH 11.3 kcal/mol
  broken: C-C in CCC(Cl)[Si](C)(C)C 88.0, N-H in N 107.2
  formed: C-N in CN 84.2, C-H in CC(Cl)[Si](C)(C)C 99.7

CCC(Cl)c1ccc(F)cc1 + F -> CF + CC(Cl)c1ccc(F)cc1: ΔH 14.5 kcal/mol
  broken: C-C in CCC(Cl)c1ccc(F)cc1 90.2, F-H in F 136.3
  formed: C-F in CF 110.3, C-H in CC(Cl)c1ccc(F)cc1 101.7